# Tautomers (calculated, isolated molecules, 298.15 K, machine-learned potential, ±1.7 kJ/mol)

{"tautomer_a": "CCCC=CC(=O)CN", "tautomer_b": "CCCC=CC(O)C=N", "delta_h_a_to_b_kj_per_mol": 40, "delta_g_a_to_b_kj_per_mol": 44, "b_at_equilibrium": "<1"}
{"tautomer_a": "CCCC=CC(=O)CN", "tautomer_b": "CCC=CCC(O)C=N", "delta_h_a_to_b_kj_per_mol": 39, "delta_g_a_to_b_kj_per_mol": 43, "b_at_equilibrium": "<1"}
{"tautomer_a": "CCCC=CC(=O)CN", "tautomer_b": "CCC=CCC(=O)CN", "delta_h_a_to_b_kj_per_mol": 7, "delta_g_a_to_b_kj_per_mol": 7, "b_at_equilibrium": 5}
{"tautomer_a": "CCCC=CC(=O)CN", "tautomer_b": "CCCC=CC(O)=CN", "delta_h_a_to_b_kj_per_mol": 25, "delta_g_a_to_b_kj_per_mol": 28, "b_at_equilibrium": "<1"}
{"tautomer_a": "CCCC=CC(=O)CS", "tautomer_b": "CCC=CCC(O)C=S", "delta_h_a_to_b_kj_per_mol": 59, "delta_g_a_to_b_kj_per_mol": 61, "b_at_equilibrium": "<1"}
{"tautomer_a": "CCCC=CC(=O)CS", "tautomer_b": "CCCC=CC(O)C=S", "delta_h_a_to_b_kj_per_mol": 64, "delta_g_a_to_b_kj_per_mol": 65, "b_at_equilibrium": "<1"}
{"tautomer_a": "CCCC=CC(=O)CS", "tautomer_b": "CCCC=CC(O)=CS", "delta_h_a_to_b_kj_per_mol": 29, "delta_g_a_to_b_kj_per_mol": 30, "b_at_equilibrium": "<1"}
{"tautomer_a": "CCCC=CC(=O)CS", "tautomer_b": "CCC=CCC(=O)CS", "delta_h_a_to_b_kj_per_mol": 6, "delta_g_a_to_b_kj_per_mol": 5, "b_at_equilibrium": 10}
{"tautomer_a": "COCC=CC(=O)CF", "tautomer_b": "COCC=CC(O)=CF", "delta_h_a_to_b_kj_per_mol": 30, "delta_g_a_to_b_kj_per_mol": 33, "b_at_equilibrium": "<1"}